Acidities, computed (gas phase, 298.15 K, ±2 kJ/mol)

CN(Cc1ccco1)C(=O)CC1CO1

{"ion_formed": "CN(Cc1ccco1)C(=O)[CH-]C1CO1", "atom": "C", "deprotonation_enthalpy_kj_per_mol": 1512}

CC(=O)N(C)Cc1ccc([N+](=O)[O-])cc1

{"ion_formed": "[CH2-]C(=O)N(C)Cc1ccc([N+](=O)[O-])cc1", "atom": "C", "deprotonation_enthalpy_kj_per_mol": 1523}

C=CC(S)S(C)=O

{"ion_formed": "C=CC([S-])S(C)=O", "atom": "S", "deprotonation_enthalpy_kj_per_mol": 1400}
{"ion_formed": "C=C[C-](S)S(C)=O", "atom": "C", "deprotonation_enthalpy_kj_per_mol": 1470}
{"ion_formed": "C=CC(S)S([CH2-])=O", "atom": "C", "deprotonation_enthalpy_kj_per_mol": 1535}

COC(=O)N1C=CNC=C1

{"ion_formed": "COC(=O)N1C=C[N-]C=C1", "atom": "N", "deprotonation_enthalpy_kj_per_mol": 1484}

C#CCC(O)(C#N)CN

{"ion_formed": "C#CCC([O-])(C#N)CN", "atom": "O", "deprotonation_enthalpy_kj_per_mol": 1464}
{"ion_formed": "[C-]#CCC(O)(C#N)CN", "atom": "C", "deprotonation_enthalpy_kj_per_mol": 1517}